**Calculated isomers (gas phase, 298.15 K)**

C11H23NOSi (±0.2 kcal/mol)

isomer	ΔH relative to the lowest isomer listed (kcal/mol)
C=C[C@H](OC/C=C/N(C)C)[Si](C)(C)C	0.0
C=C[C@H](OC/C=C\N(C)C)[Si](C)(C)C	4.2

C12H13NO2S (±0.7 kcal/mol)

isomer	ΔH relative to the lowest isomer listed (kcal/mol)
CS[C@H]1C(=O)NC(=O)[C@@H]1Cc1ccccc1	0.0
CS[C@H]1C(=O)NC(=O)[C@@H]1c1ccc(C)cc1	0.3
COc1ccc(-c2ccc([S@](C)=O)[nH]2)cc1	52.9
C=C/C=C(\C(=O)c1ccc(N)cc1)[S@](C)=O	60.8
C#Cc1cccc(S(=O)(=O)NCC2CC2)c1	90.2
C#CCNS(=O)(=O)c1cccc(C2CC2)c1	93.8